Bond lengths and angles, calculated (gas phase, atoms numbered as in the SMILES, hydrogens last)

CP(C)OC(=O)c1ccc(N)c(CCO)c1NOC(=O)Cl:

bond: length (Å)
C1-P2: 1.824
P2-C3: 1.826
P2-O4: 1.705
O4-C5: 1.341
C5=O6: 1.218
C5-C7: 1.473
C7:C8: 1.397
C8:C9: 1.377
C9:C10: 1.401
C10-N11: 1.379
C10:C12: 1.408
C12-C13: 1.508
C13-C14: 1.519
C14-O15: 1.431
C12:C16: 1.400
C16-N17: 1.421
N17-O18: 1.451
O18-C19: 1.341
C19=O20: 1.183
C19-Cl21: 1.750
C16:C7: 1.409

angle: value (degrees)
C1-P2-C3: 98.7
C1-P2-O4: 93.5
C3-P2-O4: 99.7
P2-O4-C5: 116.6
O4-C5-O6: 121.1
O4-C5-C7: 113.3
O6-C5-C7: 125.5
C5-C7-C8: 119.8
C5-C7-C16: 122.0
C8-C7-C16: 118.3
C7-C8-C9: 121.0
C8-C9-C10: 120.7
C9-C10-N11: 119.8
C9-C10-C12: 119.9

C=Cc1ccccc1C#N:

bond: length (Å)
C1=C2: 1.336
C2-C3: 1.468
C3:C4: 1.398
C4:C5: 1.386
C5:C6: 1.393
C6:C7: 1.384
C7:C8: 1.397
C8-C9: 1.435
C9#N10: 1.158
C8:C3: 1.405

angle: value (degrees)
C1-C2-C3: 125.1
C2-C3-C4: 122.3
C2-C3-C8: 120.2
C4-C3-C8: 117.5
C3-C4-C5: 121.3
C4-C5-C6: 120.5
C5-C6-C7: 119.5
C6-C7-C8: 119.9
C7-C8-C9: 118.5
C7-C8-C3: 121.4
C9-C8-C3: 120.1
C8-C9-N10: 179.7

N#Cc1ccc(COCOCCCO)cc1:

bond: length (Å)
N1#C2: 1.158
C2-C3: 1.434
C3:C4: 1.395
C4:C5: 1.388
C5:C6: 1.393
C6-C7: 1.508
C7-O8: 1.423
O8-C9: 1.416
C9-O10: 1.387
O10-C11: 1.433
C11-C12: 1.513
C12-C13: 1.521
C13-O14: 1.416
C6:C15: 1.395
C15:C16: 1.386
C16:C3: 1.397

angle: value (degrees)
N1-C2-C3: 179.9
C2-C3-C4: 119.9
C2-C3-C16: 119.9
C4-C3-C16: 120.2
C3-C4-C5: 119.5
C4-C5-C6: 120.7
C5-C6-C7: 120.1
C5-C6-C15: 119.4
C7-C6-C15: 120.5
C6-C7-O8: 112.3
C7-O8-C9: 112.4
O8-C9-O10: 112.3
C9-O10-C11: 113.8
O10-C11-C12: 110.9

O=C(Nc1ccccc1)c1cccnc1:

bond: length (Å)
O1=C2: 1.217
C2-N3: 1.366
N3-C4: 1.408
C4:C5: 1.395
C5:C6: 1.391
C6:C7: 1.389
C7:C8: 1.391
C8:C9: 1.386
C2-C10: 1.497
C10:C11: 1.392
C11:C12: 1.384
C12:C13: 1.392
C13:N14: 1.334
N14:C15: 1.335
C9:C4: 1.397
C15:C10: 1.393

angle: value (degrees)
O1-C2-N3: 124.4
O1-C2-C10: 120.9
N3-C2-C10: 114.7
C2-N3-C4: 128.1
N3-C4-C5: 123.3
N3-C4-C9: 116.9
C5-C4-C9: 119.8
C4-C5-C6: 119.1
C5-C6-C7: 121.3
C6-C7-C8: 119.3
C7-C8-C9: 120.1
C8-C9-C4: 120.4
C2-C10-C11: 117.9
C2-C10-C15: 124.0

CC(C)[C@@H](N)C(=O)NCc1ccccc1:

bond: length (Å)
C1-C2: 1.525
C2-C3: 1.525
C2-C4: 1.537
C4-N5: 1.464
C4-C6: 1.524
C6=O7: 1.223
C6-N8: 1.351
N8-C9: 1.452
C9-C10: 1.508
C10:C11: 1.396
C11:C12: 1.390
C12:C13: 1.392
C13:C14: 1.390
C14:C15: 1.391
C15:C10: 1.393

angle: value (degrees)
C1-C2-C3: 111.1
C1-C2-C4: 111.3
C3-C2-C4: 112.6
C2-C4-N5: 111.6
C2-C4-C6: 108.2
N5-C4-C6: 111.3
C4-C6-O7: 120.7
C4-C6-N8: 115.4
O7-C6-N8: 123.9
C6-N8-C9: 121.1
N8-C9-C10: 112.1
C9-C10-C11: 120.1
C9-C10-C15: 120.6
C11-C10-C15: 119.2

O=C(O)C/C(Cc1cccs1)=N/O:

bond: length (Å)
O1=C2: 1.203
C2-O3: 1.346
C2-C4: 1.506
C4-C5: 1.497
C5-C6: 1.508
C6-C7: 1.497
C7:C8: 1.367
C8:C9: 1.424
C9:C10: 1.364
C10:S11: 1.714
C5=N12: 1.278
N12-O13: 1.403
S11:C7: 1.722

angle: value (degrees)
O1-C2-O3: 122.9
O1-C2-C4: 126.1
O3-C2-C4: 111.0
C2-C4-C5: 112.4
C4-C5-C6: 120.6
C4-C5-N12: 115.0
C6-C5-N12: 124.4
C5-C6-C7: 113.2
C6-C7-C8: 128.3
C6-C7-S11: 121.0
C8-C7-S11: 110.7
C7-C8-C9: 113.1
C8-C9-C10: 112.4
C9-C10-S11: 111.5